Conformers, calculated (isolated molecules, atoms numbered as in the SMILES, hydrogens last, machine-learned potential, ±0.1 kcal/mol):

**CC#C[C@H](O)[C@H](O)CNC(C)=O**

conformer	shape	relative energy (kcal/mol)
1	C3-C4-O5-H17 158°; C3-C4-C6-O7 -60°; C4-C6-O7-H19 51°; C4-C6-C8-N9 60°; C6-C8-N9-C10 -92°; hydrogen bond O5-H···O12 1.89 Å	0.00
2	C3-C4-O5-H17 -171°; C3-C4-C6-O7 178°; C4-C6-O7-H19 -143°; C4-C6-C8-N9 67°; C6-C8-N9-C10 81°; hydrogen bond O5-H···O7 2.20 Å; hydrogen bond O7-H···O12 1.93 Å	1.77
3	C3-C4-O5-H17 -169°; C3-C4-C6-O7 171°; C4-C6-O7-H19 -121°; C4-C6-C8-N9 53°; C6-C8-N9-C10 75°; hydrogen bond O5-H···O7 2.13 Å; hydrogen bond O7-H···O12 1.85 Å	1.84
4	C3-C4-O5-H17 -76°; C3-C4-C6-O7 72°; C4-C6-O7-H19 -164°; C4-C6-C8-N9 -155°; C6-C8-N9-C10 -67°; hydrogen bond O5-H···O7 2.15 Å; hydrogen bond O7-H···O12 1.82 Å	3.42
5	C3-C4-O5-H17 -76°; C3-C4-C6-O7 71°; C4-C6-O7-H19 -151°; C4-C6-C8-N9 75°; C6-C8-N9-C10 79°; hydrogen bond O5-H···O7 2.18 Å; hydrogen bond O7-H···O12 1.94 Å	3.51

**CC#C[C@H](O)[C@@H](O)CNC(C)=O**

conformer	shape	relative energy (kcal/mol)
1	C3-C4-O5-H17 -166°; C3-C4-C6-O7 176°; C4-C6-O7-H19 91°; C4-C6-C8-N9 -42°; C6-C8-N9-C10 -69°; hydrogen bond O5-H···O7 2.18 Å; hydrogen bond O7-H···O12 1.82 Å	0.00
2	C3-C4-O5-H17 -164°; C3-C4-C6-O7 172°; C4-C6-O7-H19 164°; C4-C6-C8-N9 157°; C6-C8-N9-C10 66°; hydrogen bond O5-H···O7 2.08 Å; hydrogen bond O7-H···O12 1.81 Å	0.91
3	C3-C4-O5-H17 -68°; C3-C4-C6-O7 66°; C4-C6-O7-H19 148°; C4-C6-C8-N9 -71°; C6-C8-N9-C10 -82°; hydrogen bond O7-H···O12 1.99 Å	1.69
4	C3-C4-O5-H17 -68°; C3-C4-C6-O7 66°; C4-C6-O7-H19 148°; C4-C6-C8-N9 -71°; C6-C8-N9-C10 -82°; hydrogen bond O7-H···O12 1.98 Å	1.70
5	C3-C4-O5-H17 40°; C3-C4-C6-O7 -71°; C4-C6-O7-H19 156°; C4-C6-C8-N9 158°; C6-C8-N9-C10 72°; hydrogen bond O7-H···O12 1.84 Å	2.06

**CC#C[C@H](O)[C@H](O)CO**

conformer	shape	relative energy (kcal/mol)
1	C3-C4-O5-H14 -66°; C3-C4-C6-O7 177°; C4-C6-O7-H16 -26°; C4-C6-C8-O9 62°; C6-C8-O9-H19 68°; hydrogen bond O5-H···O9 2.09 Å; hydrogen bond O7-H···O5 2.13 Å	0.00
2	C3-C4-O5-H14 -79°; C3-C4-C6-O7 73°; C4-C6-O7-H16 -96°; C4-C6-C8-O9 81°; C6-C8-O9-H19 -67°; hydrogen bond O5-H···O7 2.20 Å; hydrogen bond O7-H···O9 2.11 Å	0.08
3	C3-C4-O5-H14 -65°; C3-C4-C6-O7 178°; C4-C6-O7-H16 -41°; C4-C6-C8-O9 54°; C6-C8-O9-H19 177°; hydrogen bond O5-H···O9 1.98 Å; hydrogen bond O7-H···O5 2.20 Å	0.92
4	C3-C4-O5-H14 -73°; C3-C4-C6-O7 60°; C4-C6-O7-H16 -57°; C4-C6-C8-O9 -178°; C6-C8-O9-H19 -45°	1.44
5	C3-C4-O5-H14 56°; C3-C4-C6-O7 -180°; C4-C6-O7-H16 -46°; C4-C6-C8-O9 179°; C6-C8-O9-H19 -47°; hydrogen bond O7-H···O5 2.21 Å; hydrogen bond O9-H···O7 2.28 Å	1.52

**CC#C[C@H](O)[C@H](O)COc1ccccc1**

conformer	shape	relative energy (kcal/mol)
1	C3-C4-O5-H20 -62°; C3-C4-C6-O7 175°; C4-C6-O7-H22 -38°; C4-C6-C8-O9 53°; C6-C8-O9-C10 -180°; hydrogen bond O7-H···O5 2.16 Å	0.00
2	C3-C4-O5-H20 -72°; C3-C4-C6-O7 61°; C4-C6-O7-H22 -58°; C4-C6-C8-O9 -59°; C6-C8-O9-C10 178°	1.24
3	C3-C4-O5-H20 -62°; C3-C4-C6-O7 178°; C4-C6-O7-H22 -37°; C4-C6-C8-O9 52°; C6-C8-O9-C10 102°; hydrogen bond O7-H···O5 2.16 Å	1.31
4	C3-C4-O5-H20 39°; C3-C4-C6-O7 64°; C4-C6-O7-H22 44°; C4-C6-C8-O9 -60°; C6-C8-O9-C10 179°; hydrogen bond O7-H···O5 2.21 Å	1.45
5	C3-C4-O5-H20 -72°; C3-C4-C6-O7 69°; C4-C6-O7-H22 -176°; C4-C6-C8-O9 -178°; C6-C8-O9-C10 -176°	1.55